**Acidities of FC(F)(F)CSCS, computed (isolated molecules, 298.15 K, machine-learned potential, ±0.02 eV)**

{"ion_formed": "FC(F)(F)CSC[S-]", "atom": "S", "deprotonation_enthalpy_ev": 14.666}